Reaction enthalpies from bond strengths, computed (gas phase, 298.15 K, bond dissociation enthalpies in kcal/mol, from a machine-learned potential, ±0.6 kcal/mol)

COC(=O)C1CCC(C(C)(C)C)C1 + chlorine, ClCl → COC(=O)C1CCC(C(C)(C)Cl)C1 + chloromethane, CCl: ΔH -24.9 kcal/mol
  broken: C-C in COC(=O)C1CCC(C(C)(C)C)C1 86.9, Cl-Cl in chlorine, ClCl 57.8
  formed: C-Cl in COC(=O)C1CCC(C(C)(C)Cl)C1 86.0, C-Cl in chloromethane, CCl 83.6